**Acidities (calculated, isolated molecules, 298.15 K, from a machine-learned potential, ±0.02 eV)**

**CC#CCC(O)(O)C(F)F**

{"ion_formed": "CC#CCC([O-])(O)C(F)F", "atom": "O", "deprotonation_enthalpy_ev": 15.242}

**CC(=O)C(C)(O)O**

{"ion_formed": "[CH2-]C(=O)C(C)(O)O", "atom": "C", "deprotonation_enthalpy_ev": 15.315}
{"ion_formed": "CC(=O)C(C)([O-])O", "atom": "O", "deprotonation_enthalpy_ev": 15.345}

**CC(=O)C(O)(O)CBr**

{"ion_formed": "CC(=O)C([O-])(O)CBr", "atom": "O", "deprotonation_enthalpy_ev": 15.054}
{"ion_formed": "[CH2-]C(=O)C(O)(O)CBr", "atom": "C", "deprotonation_enthalpy_ev": 15.104}

**CC(=O)C(O)(O)CC(F)F**

{"ion_formed": "CC(=O)C([O-])(O)CC(F)F", "atom": "O", "deprotonation_enthalpy_ev": 14.968}
{"ion_formed": "[CH2-]C(=O)C(O)(O)CC(F)F", "atom": "C", "deprotonation_enthalpy_ev": 15.083}

**CC(=O)C(O)(O)CS(C)=O**

{"ion_formed": "CC(=O)C([O-])(O)CS(C)=O", "atom": "O", "deprotonation_enthalpy_ev": 14.988}
{"ion_formed": "[CH2-]C(=O)C(O)(O)CS(C)=O", "atom": "C", "deprotonation_enthalpy_ev": 15.147}
{"ion_formed": "[CH2-]S(=O)CC(O)(O)C(C)=O", "atom": "C", "deprotonation_enthalpy_ev": 15.647}
{"ion_formed": "CC(=O)C(O)(O)[CH-]S(C)=O", "atom": "C", "deprotonation_enthalpy_ev": 15.648}

**CC(=O)CC(O)(O)CNC(C)=O**

{"ion_formed": "CC(=O)CC(O)(O)C[N-]C(C)=O", "atom": "N", "deprotonation_enthalpy_ev": 14.820}
{"ion_formed": "[CH2-]C(=O)CC(O)(O)CNC(C)=O", "atom": "C", "deprotonation_enthalpy_ev": 14.982}
{"ion_formed": "CC(=O)CC([O-])(O)CNC(C)=O", "atom": "O", "deprotonation_enthalpy_ev": 15.020}
{"ion_formed": "CC(=O)[CH-]C(O)(O)CNC(C)=O", "atom": "C", "deprotonation_enthalpy_ev": 15.081}
{"ion_formed": "[CH2-]C(=O)NCC(O)(O)CC(C)=O", "atom": "C", "deprotonation_enthalpy_ev": 15.585}

**CC(=O)CC(O)(O)C[SiH3]**

{"ion_formed": "CC(=O)[CH-]C(O)(O)C[SiH3]", "atom": "C", "deprotonation_enthalpy_ev": 15.088}
{"ion_formed": "[CH2-]C(=O)CC(O)(O)C[SiH3]", "atom": "C", "deprotonation_enthalpy_ev": 15.110}
{"ion_formed": "CC(=O)CC([O-])(O)C[SiH3]", "atom": "O", "deprotonation_enthalpy_ev": 15.219}

**CC(=O)CCC(O)(O)B(O)O**

{"ion_formed": "CC(=O)CCC(O)(O)B([O-])O", "atom": "O", "deprotonation_enthalpy_ev": 14.882}
{"ion_formed": "CC(=O)[CH-]CC(O)(O)B(O)O", "atom": "C", "deprotonation_enthalpy_ev": 15.003}
{"ion_formed": "CC(=O)CCC([O-])(O)B(O)O", "atom": "O", "deprotonation_enthalpy_ev": 15.184}

**CC(=O)CCC(O)(O)NC(C)=O**

{"ion_formed": "CC(=O)CCC(O)(O)[N-]C(C)=O", "atom": "N", "deprotonation_enthalpy_ev": 14.989}
{"ion_formed": "[CH2-]C(=O)CCC(O)(O)NC(C)=O", "atom": "C", "deprotonation_enthalpy_ev": 14.992}
{"ion_formed": "CC(=O)[CH-]CC(O)(O)NC(C)=O", "atom": "C", "deprotonation_enthalpy_ev": 15.001}
{"ion_formed": "CC(=O)CCC([O-])(O)NC(C)=O", "atom": "O", "deprotonation_enthalpy_ev": 15.255}
{"ion_formed": "[CH2-]C(=O)NC(O)(O)CCC(C)=O", "atom": "C", "deprotonation_enthalpy_ev": 15.605}

**CC(=O)NC(C)(O)O**

{"ion_formed": "CC(=O)[N-]C(C)(O)O", "atom": "N", "deprotonation_enthalpy_ev": 15.022}
{"ion_formed": "CC(=O)NC(C)([O-])O", "atom": "O", "deprotonation_enthalpy_ev": 15.219}
{"ion_formed": "[CH2-]C(=O)NC(C)(O)O", "atom": "C", "deprotonation_enthalpy_ev": 15.674}

**CC(=O)NCC(O)(O)C#N**

{"ion_formed": "CC(=O)[N-]CC(O)(O)C#N", "atom": "N", "deprotonation_enthalpy_ev": 14.510}
{"ion_formed": "CC(=O)NCC([O-])(O)C#N", "atom": "O", "deprotonation_enthalpy_ev": 14.581}
{"ion_formed": "[CH2-]C(=O)NCC(O)(O)C#N", "atom": "C", "deprotonation_enthalpy_ev": 15.291}

**CC(=O)NCC(O)(O)CO**

{"ion_formed": "CC(=O)[N-]CC(O)(O)CO", "atom": "N", "deprotonation_enthalpy_ev": 14.973}
{"ion_formed": "CC(=O)NCC([O-])(O)CO", "atom": "O", "deprotonation_enthalpy_ev": 14.975}
{"ion_formed": "CC(=O)NCC(O)(O)C[O-]", "atom": "O", "deprotonation_enthalpy_ev": 15.342}
{"ion_formed": "[CH2-]C(=O)NCC(O)(O)CO", "atom": "C", "deprotonation_enthalpy_ev": 15.605}